Computed reaction enthalpies from bond strengths (isolated molecules, 298.15 K, bond dissociation enthalpies in kcal/mol, ±0.5 kcal/mol)

N#CCc1ncns1 + [H][H] (hydrogen) → CC#N (acetonitrile) + c1ncsn1: ΔH -9.9 kcal/mol
  broken: C-C in N#CCc1ncns1 95.2, H-H in [H][H] (hydrogen) 104.1
  formed: C-H in CC#N (acetonitrile) 96.3, C-H in c1ncsn1 112.9